Vibrations, computed (gas phase, harmonic)

CC[C@@H]1CCC[C@@H]2[C@@H](NC)CN[C@H]3CSCC[C@]132, C15H28N2S:

Harmonic vibrations (cm^-1): 54, 72, 86, 102, 112, 165, 170, 179, 200, 221, 223, 255, 271, 282, 292, 334, 347, 354, 364, 390, 419, 438, 449, 471, 501, 531, 555, 568, 586, 642, 690, 732, 761, 775, 796, 811, 830, 838, 860, 876, 888, 938, 949, 961, 966, 978, 1001, 1013, 1030, 1044, 1052, 1067, 1071, 1079, 1088, 1099, 1110, 1125, 1146, 1152, 1157, 1170, 1184, 1192, 1197, 1206, 1225, 1245, 1253, 1267, 1271, 1289, 1307, 1311, 1321, 1328, 1339, 1354, 1360, 1365, 1374, 1376, 1381, 1390, 1395, 1405, 1414, 1416, 1424, 1461, 1477, 1485, 1492, 1493, 1496, 1498, 1502, 1505, 1506, 1508, 1513, 1517, 1518, 1533, 2960, 2986, 2988, 2995, 3009, 3030, 3031, 3035, 3037, 3040, 3042, 3049, 3057, 3057, 3073, 3076, 3077, 3082, 3098, 3098, 3100, 3107, 3108, 3110, 3119, 3135, 3521, 3537
Zero-point energy: 1109 kJ/mol
Entropy at 298.15 K (vibrations below 60 cm^-1 counted as 60): 549.6 J/(mol K)
Rotational constants (GHz): 0.449, 0.357, 0.280

CC[C@@H]1CCC[C@@H]2[C@H](NC)CN[C@@H]3CSCC[C@]123, C15H28N2S:

Harmonic vibrations (cm^-1): 42, 56, 92, 103, 134, 142, 181, 204, 208, 235, 248, 263, 284, 295, 311, 329, 338, 345, 353, 394, 403, 433, 457, 479, 498, 544, 566, 597, 653, 664, 697, 713, 743, 780, 795, 820, 845, 859, 878, 898, 909, 928, 932, 962, 982, 988, 994, 1017, 1029, 1050, 1053, 1064, 1073, 1084, 1093, 1112, 1123, 1131, 1142, 1163, 1171, 1177, 1186, 1193, 1209, 1218, 1230, 1245, 1262, 1277, 1293, 1304, 1310, 1316, 1324, 1332, 1341, 1354, 1362, 1367, 1374, 1379, 1388, 1391, 1396, 1400, 1414, 1417, 1422, 1460, 1466, 1478, 1482, 1488, 1493, 1495, 1502, 1505, 1506, 1508, 1514, 1516, 1530, 1548, 2878, 2893, 2927, 2958, 2963, 2980, 3014, 3018, 3019, 3024, 3034, 3042, 3046, 3058, 3060, 3066, 3076, 3079, 3087, 3092, 3103, 3106, 3113, 3124, 3129, 3156, 3527, 3530
Zero-point energy: 1109 kJ/mol
Entropy at 298.15 K (vibrations below 60 cm^-1 counted as 60): 544.6 J/(mol K)
Rotational constants (GHz): 0.489, 0.385, 0.271

C[C@@H](CC(F)(F)F)OC(=O)CCC#N, C8H10F3NO2:

Harmonic vibrations (cm^-1): 20, 29, 39, 57, 77, 96, 129, 165, 189, 239, 249, 277, 313, 364, 366, 394, 467, 480, 530, 544, 567, 590, 674, 728, 789, 848, 856, 913, 948, 969, 981, 1047, 1053, 1085, 1113, 1166, 1196, 1200, 1208, 1222, 1288, 1319, 1324, 1326, 1359, 1393, 1419, 1428, 1440, 1471, 1472, 1483, 1499, 1510, 1794, 2301, 3048, 3071, 3080, 3085, 3103, 3112, 3129, 3135, 3139, 3144
Zero-point energy: 473 kJ/mol
Entropy at 298.15 K (vibrations below 60 cm^-1 counted as 60): 514.8 J/(mol K)
Rotational constants (GHz): 1.187, 0.298, 0.263

OCc1cocc1C(F)(F)F, C6H5F3O2:

Harmonic vibrations (cm^-1): 38, 91, 134, 148, 167, 270, 340, 354, 386, 441, 468, 564, 588, 620, 682, 736, 756, 813, 841, 896, 979, 1046, 1083, 1086, 1149, 1174, 1205, 1224, 1265, 1274, 1374, 1383, 1428, 1446, 1515, 1604, 1660, 3036, 3117, 3286, 3295, 3840
Zero-point energy: 286 kJ/mol
Entropy at 298.15 K (vibrations below 60 cm^-1 counted as 60): 407.7 J/(mol K)
Rotational constants (GHz): 1.399, 1.081, 0.712

COCOC(=O)NCBr, C4H8BrNO3:

Harmonic vibrations (cm^-1): 33, 50, 85, 98, 140, 208, 236, 309, 351, 410, 508, 583, 597, 611, 675, 789, 881, 919, 964, 1031, 1134, 1161, 1188, 1218, 1242, 1261, 1286, 1347, 1372, 1446, 1481, 1491, 1498, 1502, 1518, 1525, 1808, 3028, 3078, 3101, 3145, 3158, 3171, 3229, 3630
Zero-point energy: 350 kJ/mol
Entropy at 298.15 K (vibrations below 60 cm^-1 counted as 60): 427.7 J/(mol K)
Rotational constants (GHz): 1.662, 0.656, 0.543

c1ccc([C@@H](c2ccco2)c2cccs2)cc1, C15H12OS:

Harmonic vibrations (cm^-1): 23, 30, 51, 59, 73, 84, 206, 237, 254, 284, 302, 342, 409, 484, 517, 578, 598, 609, 625, 651, 672, 703, 710, 711, 748, 757, 790, 802, 826, 846, 858, 864, 875, 881, 900, 914, 932, 964, 988, 1005, 1019, 1029, 1050, 1061, 1098, 1102, 1105, 1159, 1172, 1196, 1200, 1212, 1213, 1239, 1259, 1290, 1314, 1338, 1366, 1396, 1420, 1479, 1488, 1531, 1548, 1575, 1633, 1637, 1652, 3030, 3169, 3174, 3186, 3196, 3206, 3207, 3223, 3253, 3258, 3268, 3292
Zero-point energy: 595 kJ/mol
Entropy at 298.15 K (vibrations below 60 cm^-1 counted as 60): 502.1 J/(mol K)
Rotational constants (GHz): 0.487, 0.443, 0.277